## Conformers of CC(=O)N[C@H]1[C@H]([N+](=O)[O-])[C@H](/C=N\O)C[C@@H]1NC(=O)N[C@H]1CCN1 (computed, isolated molecules, atoms numbered as in the SMILES, hydrogens last, machine-learned potential, ±0.1 kcal/mol)

{"conformer": "1", "shape": "C1-C2-N4-C5 172°; C2-N4-C5-C6 69°; C5-C6-N7-O8 -47°; C6-C10-C11-N12 75°; C11-N12-O13-H32 -177°; hydrogen bond N4-H···O18 2.05 Å", "relative_energy_kcal_per_mol": 0.00}
{"conformer": "2", "shape": "C1-C2-N4-C5 -172°; C2-N4-C5-C6 155°; C5-C6-N7-O8 -71°; C6-C10-C11-N12 65°; C11-N12-O13-H32 -178°; hydrogen bond N16-H···O3 1.99 Å", "relative_energy_kcal_per_mol": 1.16}
{"conformer": "3", "shape": "C1-C2-N4-C5 166°; C2-N4-C5-C6 152°; C5-C6-N7-O8 -64°; C6-C10-C11-N12 69°; C11-N12-O13-H32 -177°", "relative_energy_kcal_per_mol": 2.07}
{"conformer": "4", "shape": "C1-C2-N4-C5 166°; C2-N4-C5-C6 152°; C5-C6-N7-O8 -64°; C6-C10-C11-N12 69°; C11-N12-O13-H32 -178°", "relative_energy_kcal_per_mol": 5.23}